Reaction thermochemistry (computed, gas phase, 298.15 K, ±0.8 kcal/mol)

reaction	type	heat of reaction (kcal/mol)
CC(=O)c1cccc(C(=O)NCC=O)c1 + water (O) ⇌ CC(=O)c1cccc(C(=O)NCC(O)O)c1	hydration of the carbonyl group	-8.6
CC(=O)c1cccc(C(=O)NCC=O)c1 + methane (C) ⇌ ethane (CC) + O=CCNC(=O)c1cccc(C=O)c1	exchange of groups with methane	9.1
CC(=O)c1cccc(C(=O)NCC=O)c1 + methane (C) ⇌ acetaldehyde (CC=O) + CNC(=O)c1cccc(C(C)=O)c1	exchange of groups with methane	4.3
CC(=O)c1cccc(C(=O)NCC=O)c1 + nitric acid (O[N+](=O)[O-]) ⇌ CC(=O)c1cc(C(=O)NCC=O)cc([N+](=O)[O-])c1 + water (O)	nitration of the aromatic ring with nitric acid	-27.0
CC(=O)c1cccc(C(=O)NCC=O)c1 + chlorine (ClCl) ⇌ CC(=O)c1cc(Cl)cc(C(=O)NCC=O)c1 + hydrogen chloride (Cl)	chlorination of the aromatic ring	-28.3
CC(=O)c1cccc(C(=O)NCC=O)c1 + chlorine (ClCl) ⇌ CC(=O)c1cccc(C(=O)NCC=O)c1Cl + hydrogen chloride (Cl)	chlorination of the aromatic ring	-21.1
CC(=O)c1cccc(C(=O)NCC=O)c1 + hydroxylamine (NO) ⇌ CC(=NO)c1cccc(C(=O)NCC=O)c1 + water (O)	oxime formation	-9.3
CC(=O)c1cccc(C(=O)NCC=O)c1 + hydrogen ([H][H]) ⇌ CC(O)c1cccc(C(=O)NCC=O)c1	hydrogenation of the C=O bond	-11.5
C1NCC2OCOC2N1 + chlorine (ClCl) ⇌ ClC1NCNC2OCOC12 + hydrogen chloride (Cl)	chlorination of a saturated carbon	-30.8
C1NCC2OCOC2N1 + chlorine (ClCl) ⇌ ClC12CNCNC1OCO2 + hydrogen chloride (Cl)	chlorination of a saturated carbon	-34.6
NC(=O)C1CCN(O)C1 + chlorine (ClCl) ⇌ NC(=O)C1CCN(O)C1Cl + hydrogen chloride (Cl)	chlorination of a saturated carbon	-31.0
NC(=O)C1CCN(O)C1 + chlorine (ClCl) ⇌ NC(=O)C1CN(O)CC1Cl + hydrogen chloride (Cl)	chlorination of a saturated carbon	-28.7
NC(=O)C1CCN(O)C1 + methane (C) ⇌ CC1CCN(O)C1 + formamide (NC=O)	exchange of groups with methane	10.2
NC(=O)C1CCN(O)C1 + water (O) ⇌ ammonia (N) + O=C(O)C1CCN(O)C1	hydrolysis of the C(=O)-N bond	1.9